Isomers (computed, gas phase, 298.15 K)

C8H15N (±0.8 kJ/mol)

isomer: ΔH relative to the lowest isomer listed (kJ/mol)
N[C@@H]1CC[C@@H]1C1CCC1: 4
N[C@@H]1CC[C@H]1C1CCC1: 0

C5H11ClO3 (±0.8 kJ/mol)

CO[C@@H](O)[C@@H](O)CCCl: 6
CO[C@@H](O)[C@H](O)CCCl: 0

C11H13N (±2 kJ/mol)

CN(C)C=C=Cc1ccccc1: 93
N#CC[C@H]1C=C[C@@H](C2CC2)C=C1: 87
Cc1ccc(CC=C=CN)cc1: 58
C=CC/N=C/c1ccc(C)cc1: 0

C6H13NOSi (±0.8 kJ/mol)

C=C([SiH3])CO/C=C\CN: 6
C=C([SiH3])CO/C=C/CN: 0

C16H20BrN5O2 (±1.4 kJ/mol)

CO[C@@H]1CCC[C@H]1/N=N/C=C(\C=O)N1CCc2c(C)nnc(Br)c21: 8
CO[C@@H]1CCC[C@@H]1/N=N/C=C(/C=O)N1CCc2c(C)nnc(Br)c21: 4
CO[C@@H]1CCC[C@H]1/N=N/C=C(/C=O)N1CCc2c(C)nnc(Br)c21: 0

C5H8ClF3O (±1.9 kJ/mol)

OCCC[C@@H](Cl)C(F)(F)F: 15
CCC[C@@H](Cl)OC(F)(F)F: 0

C6H8ClNO2 (±0.8 kJ/mol)

O=[N+]([O-])[C@@H]1CCC=C[C@@H]1Cl: 2
O=[N+]([O-])[C@@H]1CCC=C[C@H]1Cl: 0

C6H9BrO (±0.8 kJ/mol)

CC(=O)C/C=C(\C)Br: 9
CC(=O)C/C=C(/C)Br: 0